Electron affinities of radicals (calculated, isolated molecules, 298.15 K, machine-learned potential, ±2 kJ/mol):

{"radical": "[CH2]C(=O)NCN(C)C(=O)CC(C)C", "anion": "[CH2-]C(=O)NCN(C)C(=O)CC(C)C", "electron_affinity_kj_per_mol": 177}
{"radical": "CC(=O)[N]CN(C)C(=O)CC(C)C", "anion": "CC(=O)[N-]CN(C)C(=O)CC(C)C", "electron_affinity_kj_per_mol": 307}
{"radical": "CC(=O)NCN(C)C(=O)[CH]C(C)C", "anion": "CC(=O)NCN(C)C(=O)[CH-]C(C)C", "electron_affinity_kj_per_mol": 183}
{"radical": "[CH2]C(=O)NCN(C)C(=O)CC(N)=O", "anion": "[CH2-]C(=O)NCN(C)C(=O)CC(N)=O", "electron_affinity_kj_per_mol": 219}
{"radical": "CC(=O)[N]CN(C)C(=O)CC(N)=O", "anion": "CC(=O)[N-]CN(C)C(=O)CC(N)=O", "electron_affinity_kj_per_mol": 321}
{"radical": "CC(=O)NCN(C)C(=O)[CH]C(N)=O", "anion": "CC(=O)NCN(C)C(=O)[CH-]C(N)=O", "electron_affinity_kj_per_mol": 271}
{"radical": "CC(=O)NCN(C)C(=O)CC([NH])=O", "anion": "CC(=O)NCN(C)C(=O)CC([NH-])=O", "electron_affinity_kj_per_mol": 357}
{"radical": "[CH2]C(=O)NCN(C)C(=O)CCO", "anion": "[CH2-]C(=O)NCN(C)C(=O)CCO", "electron_affinity_kj_per_mol": 210}
{"radical": "CC(=O)[N]CN(C)C(=O)CCO", "anion": "CC(=O)[N-]CN(C)C(=O)CCO", "electron_affinity_kj_per_mol": 324}
{"radical": "CC(=O)NCN(C)C(=O)[CH]CO", "anion": "CC(=O)NCN(C)C(=O)[CH-]CO", "electron_affinity_kj_per_mol": 213}
{"radical": "CC(=O)NCN(C)C(=O)CC[O]", "anion": "CC(=O)NCN(C)C(=O)CC[O-]", "electron_affinity_kj_per_mol": 286}
{"radical": "[CH2]C(=O)NCN(C)C(=O)CCl", "anion": "[CH2-]C(=O)NCN(C)C(=O)CCl", "electron_affinity_kj_per_mol": 199}
{"radical": "CC(=O)[N]CN(C)C(=O)CCl", "anion": "CC(=O)[N-]CN(C)C(=O)CCl", "electron_affinity_kj_per_mol": 330}
{"radical": "CC(=O)NCN(C)C(=O)[CH]Cl", "anion": "CC(=O)NCN(C)C(=O)[CH-]Cl", "electron_affinity_kj_per_mol": 206}
{"radical": "[CH2]C(=O)NCN(C)C(=O)CF", "anion": "[CH2-]C(=O)NCN(C)C(=O)CF", "electron_affinity_kj_per_mol": 192}
{"radical": "CC(=O)[N]CN(C)C(=O)CF", "anion": "CC(=O)[N-]CN(C)C(=O)CF", "electron_affinity_kj_per_mol": 321}
{"radical": "CC(=O)NCN(C)C(=O)[CH]F", "anion": "CC(=O)NCN(C)C(=O)[CH-]F", "electron_affinity_kj_per_mol": 194}
{"radical": "[CH2]C(=O)NCN(C)C(=O)CS", "anion": "[CH2-]C(=O)NCN(C)C(=O)CS", "electron_affinity_kj_per_mol": 189}
{"radical": "CC(=O)[N]CN(C)C(=O)CS", "anion": "CC(=O)[N-]CN(C)C(=O)CS", "electron_affinity_kj_per_mol": 334}
{"radical": "CC(=O)NCN(C)C(=O)[CH]S", "anion": "CC(=O)NCN(C)C(=O)[CH-]S", "electron_affinity_kj_per_mol": 177}
{"radical": "CC(=O)NCN(C)C(=O)C[S]", "anion": "CC(=O)NCN(C)C(=O)C[S-]", "electron_affinity_kj_per_mol": 286}
{"radical": "[CH2]C(=O)NCN(C)C(=O)C[N+](=O)[O-]", "anion": "[CH2-]C(=O)NCN(C)C(=O)C[N+](=O)[O-]", "electron_affinity_kj_per_mol": 227}
{"radical": "CC(=O)[N]CN(C)C(=O)C[N+](=O)[O-]", "anion": "CC(=O)[N-]CN(C)C(=O)C[N+](=O)[O-]", "electron_affinity_kj_per_mol": 355}
{"radical": "[CH2]C(=O)NCN(C)C(=O)Cc1ccccc1", "anion": "[CH2-]C(=O)NCN(C)C(=O)Cc1ccccc1", "electron_affinity_kj_per_mol": 186}
{"radical": "CC(=O)[N]CN(C)C(=O)Cc1ccccc1", "anion": "CC(=O)[N-]CN(C)C(=O)Cc1ccccc1", "electron_affinity_kj_per_mol": 319}
{"radical": "CC(=O)NCN(C)C(=O)[CH]c1ccccc1", "anion": "CC(=O)NCN(C)C(=O)[CH-]c1ccccc1", "electron_affinity_kj_per_mol": 208}
{"radical": "[CH2]C(=O)NCN(C)C(C)=O", "anion": "[CH2-]C(=O)NCN(C)C(C)=O", "electron_affinity_kj_per_mol": 172}
{"radical": "CC(=O)[N]CN(C)C(C)=O", "anion": "CC(=O)[N-]CN(C)C(C)=O", "electron_affinity_kj_per_mol": 305}
{"radical": "[CH2]C(=O)N(C)CNC(C)=O", "anion": "[CH2-]C(=O)N(C)CNC(C)=O", "electron_affinity_kj_per_mol": 191}
{"radical": "[CH2]C(=O)OCC(=O)N(C)C", "anion": "[CH2-]C(=O)OCC(=O)N(C)C", "electron_affinity_kj_per_mol": 209}
{"radical": "CC(=O)O[CH]C(=O)N(C)C", "anion": "CC(=O)O[CH-]C(=O)N(C)C", "electron_affinity_kj_per_mol": 171}
{"radical": "[CH2]C(=O)OCC(=O)N(C)CBr", "anion": "[CH2-]C(=O)OCC(=O)N(C)CBr", "electron_affinity_kj_per_mol": 227}
{"radical": "[CH2]C(=O)OCC(=O)N(C)CC#N", "anion": "[CH2-]C(=O)OCC(=O)N(C)CC#N", "electron_affinity_kj_per_mol": 236}
{"radical": "CC(=O)O[CH]C(=O)N(C)CC#N", "anion": "CC(=O)O[CH-]C(=O)N(C)CC#N", "electron_affinity_kj_per_mol": 205}
{"radical": "CC(=O)OCC(=O)N(C)[CH]C#N", "anion": "CC(=O)OCC(=O)N(C)[CH-]C#N", "electron_affinity_kj_per_mol": 197}